Reaction enthalpies from bond strengths, computed (gas phase, 298.15 K, bond dissociation enthalpies in kcal/mol, machine-learned potential, ±0.5 kcal/mol)

CC(C)CCC[N+](=O)[O-] + C (methane) -> CCC[N+](=O)[O-] + CC(C)C (isobutane): ΔH 2.3 kcal/mol
  broken: C-C in CC(C)CCC[N+](=O)[O-] 90.8, C-H in C (methane) 104.7
  formed: C-C in CCC[N+](=O)[O-] 91.4, C-H in CC(C)C (isobutane) 101.8

CCCC(=O)OC + F (hydrogen fluoride) -> CCF + COC(C)=O (methyl acetate): ΔH 10.3 kcal/mol
  broken: C-C in CCCC(=O)OC 85.6, F-H in F (hydrogen fluoride) 136.3
  formed: C-F in CCF 113.1, C-H in COC(C)=O (methyl acetate) 98.5

CCCCC (pentane) + S (hydrogen sulfide) -> CCS + CCC (propane): ΔH 3.6 kcal/mol
  broken: C-C in CCCCC (pentane) 88.4, S-H in S (hydrogen sulfide) 90.9
  formed: C-S in CCS 74.3, C-H in CCC (propane) 101.4

CCCCC=O + CCl (chloromethane) -> CCC (propane) + O=CCCCl: ΔH -0.8 kcal/mol
  broken: C-C in CCCCC=O 88.5, C-Cl in CCl (chloromethane) 83.6
  formed: C-C in CCC (propane) 89.0, C-Cl in O=CCCCl 83.9

CCCCCC(C)(C)C + O (water) -> CCCO (1-propanol) + CCC(C)(C)C: ΔH 12.1 kcal/mol
  broken: C-C in CCCCCC(C)(C)C 88.2, O-H in O (water) 118.6
  formed: C-O in CCCO (1-propanol) 94.0, C-H in CCC(C)(C)C 100.7